# Computed enthalpies of isomers of C12H12O3S (gas phase, 298.15 K, machine-learned potential, ±0.3 kcal/mol)

| isomer | enthalpy above the lowest of these (kcal/mol) |
| --- | --- |
| C=C[C@H](Oc1ccccc1)S/C=C/C(=O)O | 0.5 |
| C=C[C@H](Oc1ccccc1)S/C=C\C(=O)O | 0.0 |